Computed heats of reaction (isolated molecules, 298.15 K, ±0.7 kcal/mol):

reaction: heat of reaction (kcal/mol)
- COC(CCCl)=NCCF + water (O) ⇌ COC(CCO)=NCCF + hydrogen chloride (Cl): 4.5
- COC(CCCl)=NC[Si](C)(C)C + chlorine (ClCl) ⇌ COC(CCCl)=NC(Cl)[Si](C)(C)C + hydrogen chloride (Cl): -31.3
- COC(CCF)=NCCC(=O)O + methane (C) ⇌ acetic acid (CC(=O)O) + CCN=C(CCF)OC: 3.1
- COC(CCO)=NCOC(F)(F)F ⇌ C=CC(=NCOC(F)(F)F)OC + water (O): 9.0
- COC(CCc1ccccc1)=NCC#N + methane (C) ⇌ CCC(=NCC#N)OC + toluene (Cc1ccccc1): 4.6
- COC(CCc1ccccc1)=NCCl + nitric acid (O[N+](=O)[O-]) ⇌ COC(CCc1ccccc1[N+](=O)[O-])=NCCl + water (O): -27.7
- COC(CCc1ccccc1)=NCN(C)C + methane (C) ⇌ CCC(=NCN(C)C)OC + toluene (Cc1ccccc1): 3.9
- COC(CF)=NCS(C)(=O)=O + chlorine (ClCl) ⇌ COC(CF)=NC(Cl)S(C)(=O)=O + hydrogen chloride (Cl): -26.2
- COC(CN(C)C)=NCO + methane (C) ⇌ CCN(C)C + COC=NCO: 8.5
- COC(CN(C)C)=NCc1ccc(C)cc1 + chlorine (ClCl) ⇌ COC(CN(C)C)=NCc1ccc(C)c(Cl)c1 + hydrogen chloride (Cl): -30.3
- COC(CN(C)C)=NCc1cccs1 + methane (C) ⇌ CN=C(CN(C)C)OC + 2-methylthiophene (Cc1cccs1): 4.1
- COC(CN)=NCF + chlorine (ClCl) ⇌ COC(=NCF)C(N)Cl + hydrogen chloride (Cl): -31.9